Conformers (calculated, isolated molecules, atoms numbered as in the SMILES, hydrogens last, ±0.1 kcal/mol):

**C=C[C@@H](CN)OC/C=C\CN**

conformer: shape | energy above the lowest (kcal/mol)
1: C1-C2-C3-C4 121°; C2-C3-C4-N5 -177°; C3-C4-N5-H18 -179°; C2-C3-O6-C7 73°; C3-O6-C7-C8 72° | 0.00
2: C1-C2-C3-C4 -123°; C2-C3-C4-N5 59°; C3-C4-N5-H18 -58°; C2-C3-O6-C7 152°; C3-O6-C7-C8 176° | 0.40
3: C1-C2-C3-C4 122°; C2-C3-C4-N5 -177°; C3-C4-N5-H18 -60°; C2-C3-O6-C7 74°; C3-O6-C7-C8 -180° | 1.52
4: C1-C2-C3-C4 114°; C2-C3-C4-N5 62°; C3-C4-N5-H18 50°; C2-C3-O6-C7 68°; C3-O6-C7-C8 174° | 1.90
5: C1-C2-C3-C4 124°; C2-C3-C4-N5 61°; C3-C4-N5-H18 62°; C2-C3-O6-C7 71°; C3-O6-C7-C8 178° | 2.13

**C=C[C@@H](CN)OC/C=C/OC**

1: C1-C2-C3-C4 119°; C2-C3-C4-N5 -177°; C3-C4-N5-H18 -178°; C2-C3-O6-C7 72°; C3-O6-C7-C8 175° | 0.00
2: C1-C2-C3-C4 118°; C2-C3-C4-N5 -179°; C3-C4-N5-H18 -51°; C2-C3-O6-C7 74°; C3-O6-C7-C8 -177° | 1.06
3: C1-C2-C3-C4 111°; C2-C3-C4-N5 -180°; C3-C4-N5-H18 -53°; C2-C3-O6-C7 98°; C3-O6-C7-C8 -63° | 1.06
4: C1-C2-C3-C4 110°; C2-C3-C4-N5 62°; C3-C4-N5-H18 51°; C2-C3-O6-C7 62°; C3-O6-C7-C8 -100° | 2.17
5: C1-C2-C3-C4 99°; C2-C3-C4-N5 62°; C3-C4-N5-H18 -68°; C2-C3-O6-C7 162°; C3-O6-C7-C8 -174° | 2.38

**C=C[C@@H](CN)OC/C=C/S(C)(=O)=O**

1: C1-C2-C3-C4 110°; C2-C3-C4-N5 -65°; C3-C4-N5-H20 -174°; C2-C3-O6-C7 70°; C3-O6-C7-C8 -176° | 0.00
2: C1-C2-C3-C4 -107°; C2-C3-C4-N5 -173°; C3-C4-N5-H20 -65°; C2-C3-O6-C7 81°; C3-O6-C7-C8 -177° | 1.41
3: C1-C2-C3-C4 121°; C2-C3-C4-N5 -177°; C3-C4-N5-H20 178°; C2-C3-O6-C7 73°; C3-O6-C7-C8 82° | 1.53
4: C1-C2-C3-C4 105°; C2-C3-C4-N5 -69°; C3-C4-N5-H20 66°; C2-C3-O6-C7 153°; C3-O6-C7-C8 178° | 1.84
5: C1-C2-C3-C4 115°; C2-C3-C4-N5 61°; C3-C4-N5-H20 -67°; C2-C3-O6-C7 65°; C3-O6-C7-C8 170° | 1.96

**C=C[C@@H](CN)OC/C=C\S(C)(=O)=O**

1: C1-C2-C3-C4 123°; C2-C3-C4-N5 -174°; C3-C4-N5-H20 80°; C2-C3-O6-C7 83°; C3-O6-C7-C8 -176°; hydrogen bond N5-H···O12 2.23 Å | 0.00
2: C1-C2-C3-C4 119°; C2-C3-C4-N5 180°; C3-C4-N5-H20 -52°; C2-C3-O6-C7 71°; C3-O6-C7-C8 179° | 0.33
3: C1-C2-C3-C4 -111°; C2-C3-C4-N5 -175°; C3-C4-N5-H20 -69°; C2-C3-O6-C7 85°; C3-O6-C7-C8 80° | 0.55
4: C1-C2-C3-C4 119°; C2-C3-C4-N5 -64°; C3-C4-N5-H20 55°; C2-C3-O6-C7 73°; C3-O6-C7-C8 79° | 1.31

**C=C[C@@H](CN)OC/C=C/c1ccc(Cl)cc1**

1: C1-C2-C3-C4 120°; C2-C3-C4-N5 -178°; C3-C4-N5-H23 -62°; C2-C3-O6-C7 70°; C3-O6-C7-C8 65° | 0.00
2: C1-C2-C3-C4 119°; C2-C3-C4-N5 -176°; C3-C4-N5-H23 -179°; C2-C3-O6-C7 76°; C3-O6-C7-C8 -175° | 0.52
3: C1-C2-C3-C4 120°; C2-C3-C4-N5 -176°; C3-C4-N5-H23 -62°; C2-C3-O6-C7 76°; C3-O6-C7-C8 -173° | 0.70
4: C1-C2-C3-C4 -118°; C2-C3-C4-N5 64°; C3-C4-N5-H23 -62°; C2-C3-O6-C7 149°; C3-O6-C7-C8 -80° | 1.33
5: C1-C2-C3-C4 112°; C2-C3-C4-N5 61°; C3-C4-N5-H23 51°; C2-C3-O6-C7 65°; C3-O6-C7-C8 177° | 1.44

**C=C[C@@H](CN)OC/C=C\c1ccc(Cl)cc1**

1: C1-C2-C3-C4 119°; C2-C3-C4-N5 180°; C3-C4-N5-H23 -51°; C2-C3-O6-C7 71°; C3-O6-C7-C8 174° | 0.00
2: C1-C2-C3-C4 120°; C2-C3-C4-N5 -178°; C3-C4-N5-H23 -54°; C2-C3-O6-C7 73°; C3-O6-C7-C8 67° | 0.34
3: C1-C2-C3-C4 114°; C2-C3-C4-N5 -65°; C3-C4-N5-H23 66°; C2-C3-O6-C7 68°; C3-O6-C7-C8 171° | 0.79
4: C1-C2-C3-C4 119°; C2-C3-C4-N5 -178°; C3-C4-N5-H23 62°; C2-C3-O6-C7 66°; C3-O6-C7-C8 68° | 0.85
5: C1-C2-C3-C4 126°; C2-C3-C4-N5 62°; C3-C4-N5-H23 -179°; C2-C3-O6-C7 71°; C3-O6-C7-C8 69° | 1.36